Calculated positions (Å), molecules relaxed and distorted. Atoms in the order of the SMILES, hydrogens last

# O=C(C[SiH3])Cc1ccc(C(F)(F)F)cc1

2.88 eV higher:
26
positions
O -2.47 0.73 2.55
C -1.39 1.06 2.11
C -0.11 0.67 2.78
Si 0.47 -1.07 2.36
C -1.29 1.85 0.81
C -0.64 1.00 -0.25
C -1.28 -0.15 -0.70
C -0.68 -0.98 -1.64
C 0.58 -0.66 -2.13
C 1.26 -1.59 -3.10
F 0.38 -2.22 -3.88
F 2.11 -0.93 -3.89
F 1.97 -2.53 -2.46
C 1.24 0.48 -1.69
C 0.47 1.04 -0.86
H -0.29 0.68 3.86
H 0.70 1.37 2.55
H 1.45 -1.49 3.38
H -0.68 -1.99 2.37
H 1.13 -1.11 1.03
H -2.29 2.14 0.52
H -0.69 2.75 0.98
H -2.26 -0.40 -0.31
H -1.19 -1.87 -1.98
H 2.21 0.73 -2.08
H 1.13 2.20 -0.42

Relaxed:
26
positions
O -2.47 0.73 2.55
C -1.39 1.06 2.11
C -0.11 0.67 2.78
Si 0.47 -1.07 2.36
C -1.29 1.85 0.81
C -0.64 1.00 -0.25
C -1.28 -0.15 -0.70
C -0.68 -0.98 -1.64
C 0.58 -0.66 -2.13
C 1.26 -1.59 -3.10
F 0.38 -2.22 -3.88
F 2.11 -0.93 -3.89
F 1.97 -2.53 -2.46
C 1.24 0.48 -1.69
C 0.62 1.31 -0.76
H -0.29 0.68 3.86
H 0.70 1.37 2.55
H 1.45 -1.49 3.38
H -0.68 -1.99 2.37
H 1.13 -1.11 1.03
H -2.29 2.14 0.52
H -0.69 2.75 0.98
H -2.26 -0.40 -0.31
H -1.19 -1.87 -1.98
H 2.21 0.73 -2.08
H 1.13 2.20 -0.42

# C=CCc1ccc(C=C)[nH]1

Relaxed:
21
positions
C -0.02 -0.05 3.32
C -0.79 -0.56 2.37
C -1.59 0.26 1.40
C -1.12 0.08 -0.01
C -1.80 -0.17 -1.17
C -0.85 -0.22 -2.22
C 0.40 0.00 -1.67
C 1.69 0.03 -2.31
C 2.87 0.27 -1.72
N 0.21 0.19 -0.32
H 0.55 -0.68 3.99
H 0.04 1.02 3.48
H -0.83 -1.64 2.23
H -2.64 -0.04 1.44
H -1.54 1.31 1.70
H -2.87 -0.30 -1.26
H -1.04 -0.40 -3.27
H 1.66 -0.15 -3.38
H 3.78 0.28 -2.29
H 2.96 0.47 -0.66
H 0.94 0.30 0.36

4.56 eV higher:
21
positions
C 0.03 -0.07 3.32
C -0.76 -0.48 2.51
C -1.55 0.26 1.24
C -1.08 0.09 0.06
C -1.87 -0.25 -1.20
C -0.96 -0.13 -2.17
C 0.42 0.10 -1.63
C 1.67 0.02 -2.24
C 2.79 0.17 -1.67
N 0.25 0.15 -0.35
H 0.41 -0.62 4.07
H -0.02 1.02 3.58
H -1.00 -1.59 2.34
H -2.71 -0.04 1.33
H -1.54 1.18 1.67
H -2.87 -0.31 -1.17
H -0.96 -0.42 -3.25
H 1.68 -0.15 -3.26
H 3.80 0.23 -2.33
H 2.97 0.50 -0.71
H 0.89 0.29 0.34

# C=CC(C=C)S/C=C\C(F)(F)F

Relaxed:
21
positions
C 1.92 0.97 -1.64
C 0.93 0.08 -1.55
C 0.78 -0.86 -0.40
C 0.77 -2.31 -0.78
C 1.02 -2.78 -2.00
S -0.81 -0.57 0.47
C -0.48 1.03 1.09
C -1.25 1.79 1.88
C -2.58 1.43 2.44
F -3.02 0.24 2.01
F -2.56 1.38 3.78
F -3.50 2.34 2.11
H 1.98 1.65 -2.48
H 2.69 1.04 -0.88
H 0.17 0.03 -2.31
H 1.58 -0.69 0.33
H 0.55 -3.00 0.02
H 1.26 -2.12 -2.83
H 1.01 -3.84 -2.20
H 0.46 1.44 0.76
H -0.90 2.77 2.18

0.42 eV higher:
21
positions
C 1.89 0.99 -1.65
C 0.94 0.08 -1.53
C 0.80 -0.86 -0.42
C 0.76 -2.31 -0.79
C 1.05 -2.78 -1.99
S -0.80 -0.56 0.46
C -0.50 1.05 1.12
C -1.24 1.79 1.86
C -2.62 1.40 2.44
F -3.02 0.25 2.02
F -2.56 1.36 3.77
F -3.51 2.36 2.09
H 1.98 1.65 -2.49
H 2.71 1.02 -0.84
H 0.20 0.04 -2.30
H 1.57 -0.69 0.33
H 0.57 -3.04 0.03
H 1.29 -2.10 -2.84
H 1.01 -3.83 -2.19
H 0.43 1.42 0.76
H -0.90 2.76 2.19

# CO/C(CC(C)(C)C)=N/C[S@@](C)=O

2.33 eV higher:
32
positions
C -1.67 -2.22 -1.10
O -1.52 -1.33 -0.16
C -0.59 -0.39 -0.39
C -0.47 0.62 0.75
C 0.39 0.12 1.98
C 1.85 -0.18 1.53
C 0.41 1.22 2.99
C -0.12 -1.18 2.61
N 0.13 -0.45 -1.40
C 1.05 0.70 -1.78
S 0.16 1.95 -2.61
C -0.42 1.01 -4.09
O -0.92 2.44 -1.81
H -2.45 -2.98 -0.75
H -1.92 -1.77 -2.08
H -0.75 -2.92 -1.22
H -1.46 0.78 1.14
H -0.01 1.50 0.48
H 1.94 -0.88 0.72
H 2.48 -0.47 2.37
H 2.27 0.87 1.15
H -0.70 1.29 3.31
H 0.75 2.09 2.58
H 1.09 0.90 3.92
H 0.45 -1.48 3.43
H -0.11 -2.04 1.85
H -1.17 -1.08 2.89
H 1.50 1.07 -0.94
H 1.81 0.31 -2.51
H -1.14 0.20 -3.61
H 0.33 0.66 -4.59
H -1.10 1.69 -4.59

Relaxed:
32
positions
C -1.67 -2.31 -1.12
O -1.49 -1.32 -0.12
C -0.56 -0.38 -0.37
C -0.45 0.58 0.77
C 0.42 0.10 1.96
C 1.86 -0.11 1.52
C 0.37 1.20 3.02
C -0.12 -1.20 2.56
N 0.09 -0.43 -1.47
C 1.02 0.60 -1.79
S 0.21 1.99 -2.67
C -0.49 1.02 -4.01
O -0.93 2.41 -1.82
H -2.44 -2.97 -0.73
H -1.99 -1.86 -2.06
H -0.74 -2.86 -1.30
H -1.47 0.76 1.13
H -0.08 1.54 0.41
H 1.94 -0.85 0.72
H 2.46 -0.47 2.36
H 2.31 0.82 1.17
H -0.65 1.36 3.37
H 0.74 2.14 2.62
H 0.99 0.92 3.88
H 0.45 -1.45 3.45
H -0.05 -2.03 1.86
H -1.17 -1.09 2.84
H 1.51 1.08 -0.94
H 1.79 0.23 -2.47
H -1.10 0.24 -3.59
H 0.32 0.61 -4.61
H -1.08 1.71 -4.60

# CN(C)CCC(=O)O

3.28 eV higher:
19
positions
C -0.05 1.49 -1.46
N 0.15 0.61 -0.27
C 0.56 1.50 0.81
C -0.90 -0.31 -0.11
C -0.39 -1.51 0.94
C 0.59 -2.41 0.08
O 0.43 -3.49 0.17
O 1.49 -1.85 -0.60
H -0.95 2.06 -1.13
H 0.79 2.11 -1.60
H -0.26 0.93 -2.35
H 0.91 0.90 1.66
H 1.42 2.04 0.64
H -0.11 2.09 1.32
H -1.78 0.37 0.46
H -1.25 -0.59 -1.00
H -0.07 -1.18 1.81
H -1.44 -2.15 1.18
H 1.26 -0.95 -0.53

Relaxed:
19
positions
C -0.10 1.51 -1.43
N 0.21 0.63 -0.31
C 0.59 1.42 0.86
C -0.92 -0.25 -0.01
C -0.51 -1.46 0.83
C 0.52 -2.36 0.18
O 0.52 -3.56 0.34
O 1.44 -1.75 -0.57
H -0.97 2.15 -1.21
H 0.76 2.14 -1.65
H -0.33 0.91 -2.31
H 0.89 0.78 1.68
H 1.44 2.05 0.60
H -0.23 2.07 1.19
H -1.72 0.31 0.50
H -1.32 -0.60 -0.96
H -0.10 -1.14 1.79
H -1.39 -2.07 1.05
H 1.23 -0.78 -0.58

# CC(=O)CC(O)(O)C[SiH3]

Relaxed:
21
positions
C 3.09 -1.03 -0.22
C 2.08 -0.21 0.53
O 2.06 -0.16 1.74
C 1.05 0.55 -0.28
C -0.36 0.11 0.12
O -0.63 0.42 1.46
O -0.36 -1.29 -0.09
C -1.44 0.79 -0.71
Si -3.17 0.48 -0.04
H 2.55 -1.81 -0.76
H 3.80 -1.47 0.47
H 3.60 -0.41 -0.96
H 1.15 1.61 -0.08
H 1.18 0.38 -1.35
H 0.17 0.21 1.97
H -1.18 -1.64 0.29
H -1.37 0.44 -1.74
H -1.27 1.87 -0.71
H -3.32 -0.94 0.35
H -4.15 0.75 -1.12
H -3.48 1.34 1.11

3.30 eV higher:
21
positions
C 3.10 -1.14 -0.26
C 2.12 -0.32 0.55
O 2.09 -0.27 1.70
C 0.98 0.59 -0.25
C -0.32 0.15 0.16
O -0.59 0.43 1.42
O -0.40 -1.13 0.01
C -1.51 0.78 -0.77
Si -3.16 0.46 -0.01
H 2.48 -1.86 -0.65
H 3.80 -1.42 0.55
H 3.55 -0.43 -0.91
H 1.15 1.62 -0.08
H 1.06 0.41 -1.14
H 0.18 0.22 1.96
H -1.17 -1.83 0.26
H -1.35 0.53 -1.72
H -1.33 1.87 -0.80
H -3.39 -0.98 0.34
H -4.14 0.59 -1.06
H -3.42 1.35 1.15

# C#C/C=C/CC#C

0.75 eV higher:
13
positions
C -1.65 -3.03 0.70
C -1.09 -1.98 0.60
C -0.52 -0.67 0.38
C 0.22 -0.34 -0.70
C 1.01 0.96 -0.99
C 0.75 1.90 0.07
C 0.46 2.75 0.95
H -2.27 -3.99 0.91
H -0.60 0.06 1.12
H 0.40 -1.11 -1.51
H 2.05 0.69 -1.05
H 0.62 1.28 -1.87
H 0.38 3.46 1.65

Relaxed:
13
positions
C -1.69 -2.99 0.71
C -1.13 -1.93 0.52
C -0.49 -0.68 0.33
C 0.28 -0.40 -0.73
C 0.97 0.90 -0.97
C 0.76 1.91 0.07
C 0.58 2.72 0.93
H -2.17 -3.92 0.86
H -0.64 0.08 1.09
H 0.42 -1.16 -1.49
H 2.05 0.72 -1.08
H 0.65 1.31 -1.93
H 0.42 3.45 1.68